Bond dissociation enthalpy by substituent, computed (gas phase, 298.15 K, ±0.6 kcal/mol):

| substituent | molecule | product | bond dissociation enthalpy (kcal/mol) |
| --- | --- | --- | --- |
| 4-fluorophenyl | Fc1ccc(N2C=CCC2)cc1 | Fc1ccc(N2C=C[CH]C2)cc1 + [H] | 79.4 |
| chloromethyl | ClCN1C=CCC1 | ClCN1C=C[CH]C1 + [H] | 82.0 |
| methylsulfonyl | CS(=O)(=O)N1C=CCC1 | CS(=O)(=O)N1C=C[CH]C1 + [H] | 82.0 |
| tert-butyl | CC(C)(C)N1C=CCC1 | CC(C)(C)N1C=C[CH]C1 + [H] | 80.5 |
| dihydroxyboryl | OB(O)N1C=CCC1 | OB(O)N1C=C[CH]C1 + [H] | 80.6 |
| benzyl | C1=CN(Cc2ccccc2)CC1 | [CH]1C=CN(Cc2ccccc2)C1 + [H] | 81.4 |
| allyl | C=CCN1C=CCC1 | C=CCN1C=C[CH]C1 + [H] | 81.4 |
| hydroxy | ON1C=CCC1 | ON1C=C[CH]C1 + [H] | 83.6 |
| 4-nitrophenyl | O=[N+]([O-])c1ccc(N2C=CCC2)cc1 | O=[N+]([O-])c1ccc(N2C=C[CH]C2)cc1 + [H] | 79.6 |
| acetamido | CC(=O)NN1C=CCC1 | CC(=O)NN1C=C[CH]C1 + [H] | 82.9 |
| 2-furyl | C1=CN(c2ccco2)CC1 | [CH]1C=CN(c2ccco2)C1 + [H] | 79.4 |
| trifluoromethoxy | FC(F)(F)ON1C=CCC1 | FC(F)(F)ON1C=C[CH]C1 + [H] | 84.1 |
| 2-hydroxyethyl | OCCN1C=CCC1 | OCCN1C=C[CH]C1 + [H] | 81.8 |
| aminomethyl | NCN1C=CCC1 | NCN1C=C[CH]C1 + [H] | 81.0 |
| vinyl | C=CN1C=CCC1 | C=CN1C=C[CH]C1 + [H] | 79.7 |
| carboxymethyl | O=C(O)CN1C=CCC1 | O=C(O)CN1C=C[CH]C1 + [H] | 81.8 |
| isopropenyl | C=C(C)N1C=CCC1 | C=C(C)N1C=C[CH]C1 + [H] | 79.6 |
| methoxy | CON1C=CCC1 | CON1C=C[CH]C1 + [H] | 83.5 |
| acetyl | CC(=O)N1C=CCC1 | CC(=O)N1C=C[CH]C1 + [H] | 80.5 |
| methyl | CN1C=CCC1 | CN1C=C[CH]C1 + [H] | 81.4 |

| substituent | molecule | product | bond dissociation enthalpy (kcal/mol) |
| --- | --- | --- | --- |
| oxiranyl | Cc1ccc(CC(=O)NCC2CO2)cc1 | Cc1ccc(CC([NH])=O)cc1 + [CH2]C1CO1 | 95.7 |
| H | CNC(=O)Cc1ccc(C)cc1 | [CH3] + Cc1ccc(CC([NH])=O)cc1 | 95.8 |
| methoxy | COCNC(=O)Cc1ccc(C)cc1 | [CH2]OC + Cc1ccc(CC([NH])=O)cc1 | 97.4 |
| carbamoyl | Cc1ccc(CC(=O)NCC(N)=O)cc1 | Cc1ccc(CC([NH])=O)cc1 + [CH2]C(N)=O | 95.8 |
| acetoxy | CC(=O)OCNC(=O)Cc1ccc(C)cc1 | [CH2]OC(C)=O + Cc1ccc(CC([NH])=O)cc1 | 100.3 |
| cyanomethyl | Cc1ccc(CC(=O)NCCC#N)cc1 | Cc1ccc(CC([NH])=O)cc1 + [CH2]CC#N | 99.8 |
| hydroxymethyl | Cc1ccc(CC(=O)NCCO)cc1 | Cc1ccc(CC([NH])=O)cc1 + [CH2]CO | 99.7 |